Computed electron affinities of radicals (gas phase, 298.15 K, from a machine-learned potential, ±0.5 kcal/mol):

radical,anion,electron affinity (kcal/mol)
CC([CH]C#N)C1CC1,CC([CH-]C#N)C1CC1,33.6
CC([CH]C#N)C(C)(C)C,CC([CH-]C#N)C(C)(C)C,34.2
C[C](CC#N)C(N)=O,C[C-](CC#N)C(N)=O,43.9
CC([CH]C#N)C(N)=O,CC([CH-]C#N)C(N)=O,45.7
[CH2]S(=O)(=O)C(C)CBr,[CH2-]S(=O)(=O)C(C)CBr,60.3
CC(CBr)C([NH])=O,CC(CBr)C([NH-])=O,74.5
CC(CC#N)C([NH])=O,CC(CC#N)C([NH-])=O,77.9
CC(CBr)C([O])=O,CC(CBr)C(=O)[O-],87.9